**Calculated enthalpies of homolysis (gas phase, 298.15 K, machine-learned potential, ±2 kJ/mol)**

CCc1cccc(CN)c1Br

bond: radicals formed | enthalpy of homolysis (kJ/mol)
- C-N: [CH2]c1cccc(CC)c1Br + [NH2] (amino radical) | 309.8
- C-C: [CH3] (methyl radical) + [CH2]c1cccc(CN)c1Br | 326.9
- C-H: CCc1cccc([CH]N)c1Br + [H] (hydrogen atom) | 338.1
- C-Br: CCc1[c]c(CN)ccc1 + [Br] (bromine atom) | 347.1
- C-H: C[CH]c1cccc(CN)c1Br + [H] (hydrogen atom) | 368.6
- C-C: CCc1ccc[c]c1Br + [CH2]N | 404.7
- N-H: CCc1cccc(C[NH])c1Br + [H] (hydrogen atom) | 418.4
- C-H: [CH2]Cc1cccc(CN)c1Br + [H] (hydrogen atom) | 426.8
- C-C: [CH2]C (ethyl radical) + NCc1ccc[c]c1Br | 432.9
- C-H: CCc1[c]ccc(CN)c1Br + [H] (hydrogen atom) | 471.1
- C-H: CCc1cc[c]c(CN)c1Br + [H] (hydrogen atom) | 471.2
- C-H: CCc1c[c]cc(CN)c1Br + [H] (hydrogen atom) | 472.5

CCc1cccc(CN)c1O

- C-C: [CH3] (methyl radical) + [CH2]c1cccc(CN)c1O | 323.1
- C-N: [CH2]c1cccc(CC)c1O + [NH2] (amino radical) | 329.0
- C-H: CCc1cccc([CH]N)c1O + [H] (hydrogen atom) | 361.7
- C-H: C[CH]c1cccc(CN)c1O + [H] (hydrogen atom) | 365.7
- O-H: CCc1cccc(CN)c1[O] + [H] (hydrogen atom) | 371.0
- C-C: CCc1ccc[c]c1O + [CH2]N | 422.7
- C-H: [CH2]Cc1cccc(CN)c1O + [H] (hydrogen atom) | 426.7
- N-H: CCc1cccc(C[NH])c1O + [H] (hydrogen atom) | 427.2
- C-C: [CH2]C (ethyl radical) + NCc1ccc[c]c1O | 436.9
- C-H: CCc1[c]ccc(CN)c1O + [H] (hydrogen atom) | 470.3
- C-H: CCc1cc[c]c(CN)c1O + [H] (hydrogen atom) | 470.4
- C-H: CCc1c[c]cc(CN)c1O + [H] (hydrogen atom) | 474.1
- C-O: CCc1[c]c(CN)ccc1 + [OH] (hydroxyl radical) | 489.1

CCc1cccc(Cc2ccccc2)c1SC

- C-S: CCc1cccc(Cc2ccccc2)c1[S] + [CH3] (methyl radical) | 280.4
- C-C: [CH3] (methyl radical) + [CH2]c1cccc(Cc2ccccc2)c1SC | 323.5
- C-H: CCc1cccc([CH]c2ccccc2)c1SC + [H] (hydrogen atom) | 351.8
- C-S: CCc1[c]c(Cc2ccccc2)ccc1 + C[S] | 363.3
- C-H: C[CH]c1cccc(Cc2ccccc2)c1SC + [H] (hydrogen atom) | 365.5
- C-C: [CH2]c1cccc(CC)c1SC + [c]1ccccc1 (phenyl radical) | 384.6
- C-C: CCc1ccc[c]c1SC + [CH2]c1ccccc1 (benzyl radical) | 386.6
- C-H: [CH2]Sc1c(CC)cccc1Cc1ccccc1 + [H] (hydrogen atom) | 399.0
- C-C: [CH2]C (ethyl radical) + CSc1[c]cccc1Cc1ccccc1 | 423.9
- C-H: [CH2]Cc1cccc(Cc2ccccc2)c1SC + [H] (hydrogen atom) | 425.1
- C-H: CCc1[c]ccc(Cc2ccccc2)c1SC + [H] (hydrogen atom) | 469.8
- C-H: CCc1cc[c]c(Cc2ccccc2)c1SC + [H] (hydrogen atom) | 469.9
- C-H: CCc1cccc(Cc2c[c]ccc2)c1SC + [H] (hydrogen atom) | 470.3
- C-H: CCc1c[c]cc(Cc2ccccc2)c1SC + [H] (hydrogen atom) | 470.6
- C-H: CCc1cccc(Cc2[c]cccc2)c1SC + [H] (hydrogen atom) | 472.0
- C-H: CCc1cccc(Cc2cc[c]cc2)c1SC + [H] (hydrogen atom) | 472.0

CCc1cccc(N)c1O

- O-H: CCc1cccc(N)c1[O] + [H] (hydrogen atom) | 319.9
- C-C: [CH3] (methyl radical) + [CH2]c1cccc(N)c1O | 323.6
- N-H: CCc1cccc([NH])c1O + [H] (hydrogen atom) | 347.2
- C-H: C[CH]c1cccc(N)c1O + [H] (hydrogen atom) | 365.6
- C-H: [CH2]Cc1cccc(N)c1O + [H] (hydrogen atom) | 426.8
- C-C: [CH2]C (ethyl radical) + Nc1ccc[c]c1O | 429.6
- C-N: CCc1ccc[c]c1O + [NH2] (amino radical) | 436.3
- C-O: CCc1[c]c(N)ccc1 + [OH] (hydroxyl radical) | 468.7
- C-H: CCc1[c]ccc(N)c1O + [H] (hydrogen atom) | 471.4
- C-H: CCc1cc[c]c(N)c1O + [H] (hydrogen atom) | 472.7
- C-H: CCc1c[c]cc(N)c1O + [H] (hydrogen atom) | 473.5

CCc1cccc(NC(C)=O)c1C

- C-C: [CH3] (methyl radical) + [CH2]c1cccc(NC(C)=O)c1C | 325.2
- C-N: CCc1cccc([NH])c1C + C[C]=O (acetyl radical) | 339.5
- C-C: CCc1cccc(N[C]=O)c1C + [CH3] (methyl radical) | 365.7
- C-H: C[CH]c1cccc(NC(C)=O)c1C + [H] (hydrogen atom) | 370.6
- C-H: [CH2]c1c(CC)cccc1NC(C)=O + [H] (hydrogen atom) | 373.2
- N-H: CCc1cccc([N]C(C)=O)c1C + [H] (hydrogen atom) | 394.0
- C-H: [CH2]C(=O)Nc1cccc(CC)c1C + [H] (hydrogen atom) | 409.2
- C-C: [CH2]C (ethyl radical) + CC(=O)Nc1ccc[c]c1C | 420.2
- C-H: [CH2]Cc1cccc(NC(C)=O)c1C + [H] (hydrogen atom) | 423.4
- C-C: CCc1[c]c(NC(C)=O)ccc1 + [CH3] (methyl radical) | 425.4
- C-N: CCc1ccc[c]c1C + CC([NH])=O | 452.1
- C-H: CCc1c[c]cc(NC(C)=O)c1C + [H] (hydrogen atom) | 471.2
- C-H: CCc1[c]ccc(NC(C)=O)c1C + [H] (hydrogen atom) | 472.0
- C-H: CCc1cc[c]c(NC(C)=O)c1C + [H] (hydrogen atom) | 473.1

CCc1cccc(O)c1C(N)=O

- C-C: [CH3] (methyl radical) + [CH2]c1cccc(O)c1C(N)=O | 317.0
- C-H: C[CH]c1cccc(O)c1C(N)=O + [H] (hydrogen atom) | 361.2
- O-H: CCc1cccc([O])c1C(N)=O + [H] (hydrogen atom) | 371.1
- C-C: [CH2]C (ethyl radical) + NC(=O)c1[c]cccc1O | 397.4
- C-N: CCc1cccc(O)c1[C]=O + [NH2] (amino radical) | 400.6
- C-H: [CH2]Cc1cccc(O)c1C(N)=O + [H] (hydrogen atom) | 416.0
- C-C: CCc1[c]c(O)ccc1 + N[C]=O | 431.9
- N-H: CCc1cccc(O)c1C([NH])=O + [H] (hydrogen atom) | 462.1
- C-H: CCc1c[c]cc(O)c1C(N)=O + [H] (hydrogen atom) | 470.3
- C-O: CCc1ccc[c]c1C(N)=O + [OH] (hydroxyl radical) | 473.9
- C-H: CCc1[c]ccc(O)c1C(N)=O + [H] (hydrogen atom) | 473.9
- C-H: CCc1cc[c]c(O)c1C(N)=O + [H] (hydrogen atom) | 482.3

CCc1cccc(OC)c1C=O

- C-O: CCc1cccc([O])c1C=O + [CH3] (methyl radical) | 269.8
- C-C: [CH3] (methyl radical) + [CH2]c1cccc(OC)c1C=O | 323.8
- C-H: C[CH]c1cccc(OC)c1C=O + [H] (hydrogen atom) | 366.7
- C-H: CCc1cccc(OC)c1[C]=O + [H] (hydrogen atom) | 376.7
- C-C: CCc1[c]c(OC)ccc1 + [CH]=O (formyl radical) | 402.5
- C-H: [CH2]Oc1cccc(CC)c1C=O + [H] (hydrogen atom) | 410.1
- C-O: CCc1ccc[c]c1C=O + C[O] (methoxy radical) | 420.1
- C-H: [CH2]Cc1cccc(OC)c1C=O + [H] (hydrogen atom) | 425.9
- C-C: [CH2]C (ethyl radical) + COc1ccc[c]c1C=O | 429.1
- C-H: CCc1c[c]cc(OC)c1C=O + [H] (hydrogen atom) | 469.6
- C-H: CCc1cc[c]c(OC)c1C=O + [H] (hydrogen atom) | 471.2
- C-H: CCc1[c]ccc(OC)c1C=O + [H] (hydrogen atom) | 474.9

CCc1cccc(OC)c1OC(C)=O

- C-O: CCc1cccc([O])c1OC(C)=O + [CH3] (methyl radical) | 262.8
- C-O: CCc1cccc(OC)c1[O] + C[C]=O (acetyl radical) | 304.5
- C-C: [CH3] (methyl radical) + [CH2]c1cccc(OC)c1OC(C)=O | 328.4
- C-H: C[CH]c1cccc(OC)c1OC(C)=O + [H] (hydrogen atom) | 370.0
- C-C: CCc1cccc(OC)c1O[C]=O + [CH3] (methyl radical) | 392.7
- C-H: [CH2]Oc1cccc(CC)c1OC(C)=O + [H] (hydrogen atom) | 408.6
- C-H: [CH2]C(=O)Oc1c(CC)cccc1OC + [H] (hydrogen atom) | 413.0
- C-O: CCc1[c]c(OC)ccc1 + CC([O])=O | 415.8
- C-H: [CH2]Cc1cccc(OC)c1OC(C)=O + [H] (hydrogen atom) | 426.6
- C-O: CCc1ccc[c]c1OC(C)=O + C[O] (methoxy radical) | 428.8
- C-C: [CH2]C (ethyl radical) + COc1ccc[c]c1OC(C)=O | 438.5
- C-H: CCc1c[c]cc(OC)c1OC(C)=O + [H] (hydrogen atom) | 471.8
- C-H: CCc1cc[c]c(OC)c1OC(C)=O + [H] (hydrogen atom) | 472.7
- C-H: CCc1[c]ccc(OC)c1OC(C)=O + [H] (hydrogen atom) | 475.2